# Enthalpies of isomers, calculated (isolated molecules, 298.15 K, ±0.011 eV)

## C6H12O2

isomer,enthalpy above the lowest of these (eV)
C[C@]1(CO)CCCO1,0.000
OCC[C@H]1CCCO1,0.178
CCC[C@H](C=O)CO,0.096
OC(O)CC1CCC1,0.418
C[C@H](O)[C@@H](O)C1CC1,0.614

## C10H21N3O4

isomer,enthalpy above the lowest of these (eV)
CC(=O)[C@H](O)O[C@@H]1OC[C@H](NN)C[C@@H]1CCN,0.128
CC(=O)[C@H](O)O[C@H]1OC[C@@H](NN)C[C@H]1CCN,0.069
CC(=O)[C@H](O)O[C@H]1OC[C@H](NN)C[C@@H]1CCN,0.048
CC(=O)[C@H](O)O[C@H]1OC[C@@H](NN)C[C@@H]1CCN,0.000

## C11H13NOS

isomer,enthalpy above the lowest of these (eV)
c1cc2c(cn1)[C@H]1CCSC[C@H]1CO2,0.000
c1cc2c(cn1)[C@H]1CCSC[C@@H]1CO2,0.004

## C16H25ClF3NOSi

isomer,enthalpy above the lowest of these (eV)
C=C[C@H]1CC[C@H]([Si](C)(C)[C@](Cl)([C@@H](O)C2CC2)C(F)(F)F)[C@H]2N[C@H]21,0.069
C=C[C@H]1CC[C@H]([Si](C)(C)[C@@](Cl)([C@H](O)C2CC2)C(F)(F)F)[C@@H]2N[C@@H]21,0.000

## C8H15NO

isomer,enthalpy above the lowest of these (eV)
CC(C)(C)C/C=C/C(N)=O,0.000
CC(C)(C)C/C=C\C(N)=O,0.076

## C4H7ClN2O2

isomer,enthalpy above the lowest of these (eV)
CN(/C=C\Cl)C[N+](=O)[O-],0.009
CN(/C=C/Cl)C[N+](=O)[O-],0.000